A distorted molecule: calculated positions (bohr) and forces (hartree/bohr, ±0.00018); atoms in the order of the SMILES, hydrogens last

**C=C(/C=C\Cc1ccccc1)C1CCC1**

Energy above the relaxed shape: 0.1056 hartree

33
positions, forces
C -0.712 3.442 4.175 0.0002 0.0004 0.0001
C -1.654 1.170 3.591 -0.0003 0.0001 0.0001
C -0.110 -1.148 3.577 0.0000 0.0003 -0.0001
C 2.124 -1.492 2.438 -0.0001 0.0001 0.0000
C 3.533 0.387 0.847 -0.0031 -0.0004 0.0004
C 4.254 -0.742 -1.671 -0.0138 0.0114 0.0250
C 6.773 -1.087 -2.351 -0.0605 0.0545 0.1167
C 6.821 -2.080 -4.520 0.2863 -0.0354 -0.0678
C 5.523 -2.898 -6.336 -0.1208 -0.0327 -0.0753
C 2.999 -2.562 -5.676 -0.0286 -0.0065 -0.0147
C 2.374 -1.499 -3.360 -0.0036 0.0005 0.0009
C -4.377 0.760 2.951 -0.0003 -0.0004 -0.0003
C -6.216 2.988 2.560 -0.0001 -0.0005 0.0004
C -7.505 1.427 0.457 0.0003 -0.0003 0.0003
C -5.054 -0.141 0.242 -0.0002 0.0002 0.0004
H 1.249 3.669 4.703 -0.0002 -0.0001 0.0000
H -1.893 5.110 4.192 0.0002 -0.0003 0.0000
H -0.949 -2.764 4.522 0.0000 -0.0002 0.0002
H 2.989 -3.345 2.578 0.0000 0.0001 0.0001
H 2.375 2.066 0.563 -0.0003 0.0006 0.0003
H 5.247 0.991 1.826 0.0004 0.0001 0.0000
H 8.249 -0.511 -1.057 0.0038 -0.0044 -0.0096
H 9.375 -2.419 -5.161 -0.0648 0.0088 0.0163
H 6.012 -3.732 -8.137 0.0086 0.0031 0.0069
H 1.520 -3.134 -6.965 -0.0040 0.0005 0.0009
H 0.409 -1.260 -2.840 0.0006 -0.0001 -0.0002
H -5.195 -0.576 4.303 0.0001 0.0002 -0.0001
H -5.237 4.611 1.759 0.0002 0.0003 -0.0002
H -7.346 3.598 4.165 0.0000 0.0001 -0.0001
H -8.156 2.424 -1.215 -0.0001 0.0002 -0.0002
H -9.046 0.291 1.211 -0.0001 0.0000 0.0000
H -5.202 -2.162 -0.102 0.0000 0.0000 0.0000
H -3.759 0.695 -1.125 0.0002 0.0001 -0.0002

Bond to hydrogen, length, relaxed length, force on H away from its neighbour:
C1–H16 2.043 2.043 -0.0002
C1–H17 2.044 2.044 -0.0004
C3–H18 2.051 2.051 0.0002
C4–H19 2.050 2.050 -0.0001
C5–H20 2.059 2.059 0.0006
C5–H21 2.064 2.064 0.0004
C7–H22 2.046 2.046 -0.0046
C8–H23 2.655 2.043 -0.0674
C9–H24 2.044 2.044 -0.0053
C10–H25 2.044 2.044 0.0022
C11–H26 2.047 2.047 -0.0006
C12–H27 2.069 2.069 -0.0002
C13–H28 2.058 2.058 0.0004
C13–H29 2.055 2.055 0.0000
C14–H30 2.053 2.053 0.0003
C14–H31 2.058 2.058 0.0001
C15–H32 2.055 2.055 0.0000
C15–H33 2.060 2.060 0.0003